## Reaction enthalpies from bond strengths (computed, gas phase, 298.15 K, bond dissociation enthalpies in kcal/mol, from a machine-learned potential, ±0.6 kcal/mol)

CC(=O)NC1COC(C(C)C)C1 + F (hydrogen fluoride) → CC(=O)NC1COC(F)C1 + CCC (propane); broken C-C in CC(=O)NC1COC(C(C)C)C1 84.8, F-H in F (hydrogen fluoride) 136.3; formed C-F in CC(=O)NC1COC(F)C1 118.5, C-H in CCC (propane) 98.4; ΔH 221.1 - 216.9 = 4.2 kcal/mol